# Bond strengths, calculated (isolated molecules, 298.15 K, ±0.5 kcal/mol)

## OB(O)CC(O)(O)O

bond: radicals formed, bond dissociation enthalpy (kcal/mol)
- C-C: [CH2]B(O)O + O[C](O)O, 88.6
- C-H: OB(O)[CH]C(O)(O)O + [H] (hydrogen atom), 97.6
- C-O: OB(O)C[C](O)O + [OH] (hydroxyl radical), 102.9
- C-B: O[B]O + [CH2]C(O)(O)O, 108.5
- O-H: [O]C(O)(O)CB(O)O + [H] (hydrogen atom), 111.5
- O-H: [O]B(O)CC(O)(O)O + [H] (hydrogen atom), 115.1
- B-O: [OH] (hydroxyl radical) + O[B]CC(O)(O)O, 150.2

## OCc1cnccc1Cc1ccccc1

- C-O: [OH] (hydroxyl radical) + [CH2]c1cnccc1Cc1ccccc1, 82.1
- C-H: O[CH]c1cnccc1Cc1ccccc1 + [H] (hydrogen atom), 84.2
- C-H: OCc1cnccc1[CH]c1ccccc1 + [H] (hydrogen atom), 85.3
- C-C: OCc1[c]ccnc1 + [CH2]c1ccccc1 (benzyl radical), 92.2
- C-C: [CH2]c1ccncc1CO + [c]1ccccc1 (phenyl radical), 92.3
- C-C: [CH2]O + [c]1cnccc1Cc1ccccc1, 100.5
- O-H: [O]Cc1cnccc1Cc1ccccc1 + [H] (hydrogen atom), 105.7
- C-H: OCc1cn[c]cc1Cc1ccccc1 + [H] (hydrogen atom), 107.3
- C-H: OCc1[c]nccc1Cc1ccccc1 + [H] (hydrogen atom), 107.6
- C-H: OCc1cnccc1Cc1c[c]ccc1 + [H] (hydrogen atom), 112.8
- C-H: OCc1cnc[c]c1Cc1ccccc1 + [H] (hydrogen atom), 112.9
- C-H: OCc1cnccc1Cc1[c]cccc1 + [H] (hydrogen atom), 113.1
- C-H: OCc1cnccc1Cc1cc[c]cc1 + [H] (hydrogen atom), 113.2

## CC(=O)OCC(C)CF

- C-C: [CH2]OC(C)=O + C[CH]CF, 89.0
- C-O: CC([O])=O + [CH2]C(C)CF, 89.5
- C-C: C[CH]COC(C)=O + [CH2]F, 91.4
- C-C: CC(=O)OC[CH]CF + [CH3] (methyl radical), 91.5
- C-C: [CH3] (methyl radical) + CC(CF)CO[C]=O, 94.4
- C-H: C[C](CF)COC(C)=O + [H] (hydrogen atom), 98.1
- C-H: CC(=O)O[CH]C(C)CF + [H] (hydrogen atom), 98.5
- C-H: [CH2]C(=O)OCC(C)CF + [H] (hydrogen atom), 98.8
- C-O: C[C]=O (acetyl radical) + CC(C[O])CF, 99.7
- C-H: CC(=O)OCC(C)[CH]F + [H] (hydrogen atom), 100.6
- C-H: [CH2]C(CF)COC(C)=O + [H] (hydrogen atom), 102.2
- C-F: [CH2]C(C)COC(C)=O + [F] (fluorine atom), 113.3